Conformers, calculated (isolated molecules, atoms numbered as in the SMILES, hydrogens last, from a machine-learned potential, ±0.4 kJ/mol)

COCC[C@@H](Cl)Br:

conformer,shape,ΔE (kJ/mol)
1,C1-O2-C3-C4 -180°; O2-C3-C4-C5 59°; C3-C4-C5-Cl6 64°,0.00
2,C1-O2-C3-C4 77°; O2-C3-C4-C5 59°; C3-C4-C5-Cl6 67°,6.96
3,C1-O2-C3-C4 -179°; O2-C3-C4-C5 -178°; C3-C4-C5-Cl6 -60°,7.85
4,C1-O2-C3-C4 80°; O2-C3-C4-C5 170°; C3-C4-C5-Cl6 64°,12.79
5,C1-O2-C3-C4 -176°; O2-C3-C4-C5 88°; C3-C4-C5-Cl6 -58°,14.83

COc1ccc([C@@H](Br)CC#N)cc1:

conformer,shape,ΔE (kJ/mol)
1,C1-O2-C3-C4 0°; C5-C6-C7-Br8 119°; C6-C7-C9-C10 62°,0.00
2,C1-O2-C3-C4 179°; C5-C6-C7-Br8 -65°; C6-C7-C9-C10 174°,2.93
3,C1-O2-C3-C4 -1°; C5-C6-C7-Br8 -68°; C6-C7-C9-C10 174°,3.77
4,C1-O2-C3-C4 0°; C5-C6-C7-Br8 128°; C6-C7-C9-C10 -62°,4.03

COc1ccc([C@@H](Br)CCCO)cc1:

conformer,shape,ΔE (kJ/mol)
1,C1-O2-C3-C4 -2°; C5-C6-C7-Br8 108°; C6-C7-C9-C10 57°; C7-C9-C10-C11 66°; C9-C10-C11-O12 -68°,0.00
2,C1-O2-C3-C4 179°; C5-C6-C7-Br8 111°; C6-C7-C9-C10 178°; C7-C9-C10-C11 -53°; C9-C10-C11-O12 -54°,0.97
3,C1-O2-C3-C4 178°; C5-C6-C7-Br8 -77°; C6-C7-C9-C10 61°; C7-C9-C10-C11 178°; C9-C10-C11-O12 63°,1.61
4,C1-O2-C3-C4 -179°; C5-C6-C7-Br8 104°; C6-C7-C9-C10 61°; C7-C9-C10-C11 179°; C9-C10-C11-O12 63°,1.85
5,C1-O2-C3-C4 -180°; C5-C6-C7-Br8 118°; C6-C7-C9-C10 61°; C7-C9-C10-C11 77°; C9-C10-C11-O12 -67°,2.05